Conformers of C=C(C)[C@](O)(CS)OC, calculated (gas phase, atoms numbered as in the SMILES, hydrogens last, machine-learned potential, ±0.1 kcal/mol)

conformer: shape | energy above the lowest (kcal/mol)
- 1: C1-C2-C4-O5 8°; C2-C4-O5-H15 -165°; C2-C4-C6-S7 173°; C4-C6-S7-H18 63°; C2-C4-O8-C9 -64° | 0.00
- 2: C1-C2-C4-O5 -151°; C2-C4-O5-H15 -162°; C2-C4-C6-S7 170°; C4-C6-S7-H18 63°; C2-C4-O8-C9 -71° | 0.32
- 3: C1-C2-C4-O5 7°; C2-C4-O5-H15 -170°; C2-C4-C6-S7 173°; C4-C6-S7-H18 -108°; C2-C4-O8-C9 -63° | 1.80
- 4: C1-C2-C4-O5 -5°; C2-C4-O5-H15 175°; C2-C4-C6-S7 56°; C4-C6-S7-H18 48°; C2-C4-O8-C9 -55° | 2.96
- 5: C1-C2-C4-O5 126°; C2-C4-O5-H15 -173°; C2-C4-C6-S7 176°; C4-C6-S7-H18 57°; C2-C4-O8-C9 61° | 3.84